Tautomers, calculated (isolated molecules, 298.15 K, ±1.7 kJ/mol):

tautomer A       tautomer B       ΔH (A to B) (kJ/mol)  ΔG (A to B) (kJ/mol)
COCC(C)CC(N)=O   COCC(C)CC(=N)O   51                    51
COCC(C)CC(N)=O   COCC(C)C=C(N)O   94                    93
N#CCN=CCC(=O)O   N#CCN=CC=C(O)O   29                    34
N#CCN=CCC(=O)O   N#CCNC=CC(=O)O   -23                   -19
N#CCOCC(N)=O     N#CCOCC(=N)O     50                    52
N#CCOCC(N)=O     N#CCOC=C(N)O     99                    100
C=CC(S)OC=CO     C=CC(S)OCC=O     -17                   -21
CC(=O)OCSCS      C=C(O)OCSCS      120                   118
NCC(=O)CCC(N)=O  NCC(=O)CC=C(N)O  88                    94
NCC(=O)CCC(N)=O  N=C(O)CC=C(O)CN  95                    99
NCC(=O)CCC(N)=O  N=CC(O)CC=C(N)O  127                   135
NCC(=O)CCC(N)=O  NCC(O)=CC=C(N)O  122                   128